**Windmill cut from different solids and heated, 1.5 ps at each temperature, computed**

| cut from | atoms | 300 K | 700 K | 1100 K | 1600 K | 2200 K |
| --- | --- | --- | --- | --- | --- | --- |
| zinc oxide | Zn14O14 | bends but holds | bends but holds | rearranges | rearranges | loses its order |
| potassium bromide | K20Br20 | bends but holds | bends but holds | rearranges | rearranges | loses its order and sheds a piece |
| germanium | Ge23H28 | holds its shape | holds its shape | holds its shape | holds its shape | holds its shape |
| cubic boron nitride | B11H34N11 | holds its shape | holds its shape | holds its shape | holds its shape | breaks up |
| silver chloride | Ag14Cl14 | loses its shape without heat | loses its shape without heat | loses its shape without heat | loses its shape without heat | loses its shape without heat |
| silicon carbide | C13H36Si15 | holds its shape | holds its shape | holds its shape | holds its shape | holds its shape |
| magnesium oxide | Mg15O15 | bends but holds | bends but holds | bends but holds | bends but holds | bends but holds |
| gold | Au34 | loses its shape without heat | loses its shape without heat | loses its shape without heat | loses its shape without heat | loses its shape without heat |
| calcium oxide | Ca19O19 | bends but holds | bends but holds | bends but holds | rearranges | rearranges |
| silver | Ag42 | loses its shape without heat | loses its shape without heat | loses its shape without heat | loses its shape without heat | loses its shape without heat |
| diamond | C30H38 | holds its shape | holds its shape | holds its shape | holds its shape | holds its shape |
| copper | Cu44 | loses its shape without heat | loses its shape without heat | loses its shape without heat | loses its shape without heat | loses its shape without heat |
| copper chloride | Cu10Cl10 | loses its shape without heat | loses its shape without heat | loses its shape without heat | loses its shape without heat | loses its shape without heat |
| lithium fluoride | Li19F19 | bends but holds | rearranges | loses its order | loses its order | loses its order |
| silicon | H56Si40 | holds its shape | holds its shape | holds its shape | holds its shape | bends but holds |